Conformers of NC[C@H]1CC[C@H](N)CC1 (computed, gas phase, atoms numbered as in the SMILES, hydrogens last, ±0.004 eV)

conformer  shape                                                                                             energy above the lowest (eV)
1          H10-N1-C2-C3 -62°; N1-C2-C3-C4 62°; C5-C6-N7-H20 178°; C2 on C3 equatorial; N7 on C6 equatorial   0.000
2          H10-N1-C2-C3 68°; N1-C2-C3-C4 62°; C5-C6-N7-H20 178°; C2 on C3 equatorial; N7 on C6 equatorial    0.001
3          H10-N1-C2-C3 72°; N1-C2-C3-C4 174°; C5-C6-N7-H20 55°; C2 on C3 equatorial; N7 on C6 equatorial    0.011
4          H10-N1-C2-C3 -63°; N1-C2-C3-C4 62°; C5-C6-N7-H20 -179°; C2 on C3 equatorial; N7 on C6 equatorial  0.012
5          H10-N1-C2-C3 -59°; N1-C2-C3-C4 -62°; C5-C6-N7-H20 178°; C2 on C3 equatorial; N7 on C6 equatorial  0.025